# Isomers of C11H18O2 (calculated, gas phase, 298.15 K, ±0.2 kcal/mol)

isomer: enthalpy above the lowest of these (kcal/mol)
CC(C)(C)[C@H]1CCC(=O)[C@@H](C=O)C1: 0.0
CC(C)(C)[C@H]1CCC(=O)[C@H](C=O)C1: 0.1